**Bond dissociation enthalpy by substituent, computed (gas phase, 298.15 K, machine-learned potential, ±2 kJ/mol)**

| substituent | molecule | product | bond dissociation enthalpy (kJ/mol) |
| --- | --- | --- | --- |
| bromo | O=[N+]([O-])c1cccc(CCBr)c1 | O=[N+]([O-])c1c[c]ccc1 + [CH2]CBr | 424.4 |
| chloro | O=[N+]([O-])c1cccc(CCCl)c1 | O=[N+]([O-])c1c[c]ccc1 + [CH2]CCl | 432.0 |
| H | CCc1cccc([N+](=O)[O-])c1 | [CH2]C + O=[N+]([O-])c1c[c]ccc1 | 432.7 |
| mercapto | O=[N+]([O-])c1cccc(CCS)c1 | O=[N+]([O-])c1c[c]ccc1 + [CH2]CS | 432.7 |
| tert-butyl | CC(C)(C)CCc1cccc([N+](=O)[O-])c1 | [CH2]CC(C)(C)C + O=[N+]([O-])c1c[c]ccc1 | 433.7 |
| dimethylamino | CN(C)CCc1cccc([N+](=O)[O-])c1 | [CH2]CN(C)C + O=[N+]([O-])c1c[c]ccc1 | 434.2 |
| formyl | O=CCCc1cccc([N+](=O)[O-])c1 | [CH2]CC=O + O=[N+]([O-])c1c[c]ccc1 | 435.0 |
| methyl | CCCc1cccc([N+](=O)[O-])c1 | [CH2]CC + O=[N+]([O-])c1c[c]ccc1 | 435.5 |
| ethyl | CCCCc1cccc([N+](=O)[O-])c1 | [CH2]CCC + O=[N+]([O-])c1c[c]ccc1 | 435.5 |
| fluoro | O=[N+]([O-])c1cccc(CCF)c1 | O=[N+]([O-])c1c[c]ccc1 + [CH2]CF | 436.8 |
| cyclopropyl | O=[N+]([O-])c1cccc(CCC2CC2)c1 | O=[N+]([O-])c1c[c]ccc1 + [CH2]CC1CC1 | 437.0 |
| methoxycarbonyl | COC(=O)CCc1cccc([N+](=O)[O-])c1 | [CH2]CC(=O)OC + O=[N+]([O-])c1c[c]ccc1 | 437.7 |
| acetyl | CC(=O)CCc1cccc([N+](=O)[O-])c1 | [CH2]CC(C)=O + O=[N+]([O-])c1c[c]ccc1 | 438.0 |
| ethynyl | C#CCCc1cccc([N+](=O)[O-])c1 | C#CC[CH2] + O=[N+]([O-])c1c[c]ccc1 | 438.1 |
| aminomethyl | NCCCc1cccc([N+](=O)[O-])c1 | [CH2]CCN + O=[N+]([O-])c1c[c]ccc1 | 439.1 |
| amino | NCCc1cccc([N+](=O)[O-])c1 | [CH2]CN + O=[N+]([O-])c1c[c]ccc1 | 439.3 |
| hydroxymethyl | O=[N+]([O-])c1cccc(CCCO)c1 | O=[N+]([O-])c1c[c]ccc1 + [CH2]CCO | 439.3 |
| carbamoyl | NC(=O)CCc1cccc([N+](=O)[O-])c1 | [CH2]CC(N)=O + O=[N+]([O-])c1c[c]ccc1 | 440.4 |
| phenyl | O=[N+]([O-])c1cccc(CCc2ccccc2)c1 | O=[N+]([O-])c1c[c]ccc1 + [CH2]Cc1ccccc1 | 441.7 |
| acetamido | CC(=O)NCCc1cccc([N+](=O)[O-])c1 | [CH2]CNC(C)=O + O=[N+]([O-])c1c[c]ccc1 | 442.7 |